Relaxed molecules: calculated positions (Å); atoms in the order of the SMILES, hydrogens last

CCCOP(=O)(O)O:

17
CCCOP(=O)(O)O
C -1.52 1.54 -1.06
C -1.04 1.51 0.39
C -0.48 0.16 0.78
O 0.69 -0.09 -0.03
P 1.48 -1.42 0.22
O 1.86 -1.72 1.60
O 2.69 -1.27 -0.79
O 0.56 -2.50 -0.47
H -1.92 2.52 -1.31
H -2.30 0.80 -1.23
H -0.70 1.33 -1.74
H -0.28 2.27 0.55
H -1.87 1.73 1.06
H -0.18 0.14 1.83
H -1.20 -0.63 0.60
H 3.49 -1.01 -0.33
H 0.70 -3.37 -0.08

Double bond: P5=O6

O=[N+]([O-])c1ccc(C=C=CCO)cc1:

23
O=[N+]([O-])c1ccc(C=C=CCO)cc1
O -4.68 0.48 -1.64
N -4.01 1.46 -1.36
O -4.42 2.61 -1.37
C -2.61 1.24 -0.97
C -1.82 2.33 -0.64
C -0.50 2.11 -0.28
C 0.02 0.81 -0.24
C 1.42 0.62 0.16
C 2.02 -0.54 0.24
C 2.60 -1.71 0.35
C 2.61 -2.50 1.64
O 3.93 -2.73 2.09
C -0.80 -0.27 -0.58
C -2.12 -0.06 -0.95
H -2.24 3.32 -0.68
H 0.13 2.95 -0.02
H 1.99 1.52 0.39
H 3.12 -2.14 -0.50
H 2.19 -3.49 1.47
H 2.01 -1.99 2.39
H 4.34 -1.88 2.25
H -0.40 -1.27 -0.55
H -2.77 -0.88 -1.21

Double bonds: O1=N2, C8=C9, C9=C10
Aromatic bonds: C4:C5, C4:C14, C5:C6, C6:C7, C7:C13, C13:C14